Conformers of O=C(N[C@H]1c2cc3ncncc3cc2C[C@@H]1F)[C@H]1CCS[C@@H](F)C1, calculated (gas phase, atoms numbered as in the SMILES, hydrogens last, from a machine-learned potential, ±0.4 kJ/mol):

conformer: shape | relative energy (kJ/mol)
1: O1-C2-N3-C4 -10°; C2-N3-C4-C5 -60°; O1-C2-C18-C19 91° | 0.0
2: O1-C2-N3-C4 4°; C2-N3-C4-C5 171°; O1-C2-C18-C19 -52°; C2 on C18 equatorial; F23 on C22 equatorial | 4.0
3: O1-C2-N3-C4 7°; C2-N3-C4-C5 170°; O1-C2-C18-C19 -62°; C2 on C18 equatorial; F23 on C22 equatorial | 4.1
4: O1-C2-N3-C4 -7°; C2-N3-C4-C5 -60°; O1-C2-C18-C19 -45°; C2 on C18 equatorial; F23 on C22 equatorial | 4.4